# Bond strengths (calculated, isolated molecules, 298.15 K, machine-learned potential, ±2 kJ/mol)

## CSc1oc(C(F)(F)F)cc1Cl

bond: radicals formed; bond dissociation enthalpy (kJ/mol)
C-H: CSc1oc(C(F)(F)F)[c]c1Cl + [H]; 511
C-F: CSc1oc([C](F)F)cc1Cl + [F]; 490
C-C: CSc1o[c]cc1Cl + F[C](F)F; 476
C-Cl: CSc1[c]cc(C(F)(F)F)o1 + [Cl]; 422
C-S: C[S] + FC(F)(F)c1cc(Cl)[c]o1; 403
C-H: [CH2]Sc1oc(C(F)(F)F)cc1Cl + [H]; 403
C-S: [CH3] + FC(F)(F)c1cc(Cl)c([S])o1; 257

## CSc1oc(C=O)cc1OC(C)=O

C-H: CSc1oc(C=O)[c]c1OC(C)=O + [H]; 505
C-C: CSc1o[c]cc1OC(C)=O + [CH]=O; 440
C-O: CSc1[c]cc(C=O)o1 + CC([O])=O; 434
C-H: [CH2]C(=O)Oc1cc(C=O)oc1SC + [H]; 412
C-H: [CH2]Sc1oc(C=O)cc1OC(C)=O + [H]; 401
C-C: CSc1oc(C=O)cc1O[C]=O + [CH3]; 398
C-S: C[S] + CC(=O)Oc1[c]oc(C=O)c1; 390
C-H: CSc1oc([C]=O)cc1OC(C)=O + [H]; 382
C-O: CSc1oc(C=O)cc1[O] + C[C]=O; 282
C-S: [CH3] + CC(=O)Oc1cc(C=O)oc1[S]; 245

## CSc1oc(Cc2ccccc2)cc1NC(C)=O

C-H: CSc1oc(Cc2ccccc2)[c]c1NC(C)=O + [H]; 504
C-N: CSc1[c]cc(Cc2ccccc2)o1 + CC([NH])=O; 492
C-H: CSc1oc(Cc2cc[c]cc2)cc1NC(C)=O + [H]; 472
C-H: CSc1oc(Cc2[c]cccc2)cc1NC(C)=O + [H]; 472
C-H: CSc1oc(Cc2c[c]ccc2)cc1NC(C)=O + [H]; 471
C-C: CSc1o[c]cc1NC(C)=O + [CH2]c1ccccc1; 418
C-H: [CH2]C(=O)Nc1cc(Cc2ccccc2)oc1SC + [H]; 409
C-S: C[S] + CC(=O)Nc1[c]oc(Cc2ccccc2)c1; 407
C-H: [CH2]Sc1oc(Cc2ccccc2)cc1NC(C)=O + [H]; 403
N-H: CSc1oc(Cc2ccccc2)cc1[N]C(C)=O + [H]; 379
C-C: CSc1oc(Cc2ccccc2)cc1N[C]=O + [CH3]; 372
C-C: [CH2]c1cc(NC(C)=O)c(SC)o1 + [c]1ccccc1; 362
C-N: CSc1oc(Cc2ccccc2)cc1[NH] + C[C]=O; 339
C-H: CSc1oc([CH]c2ccccc2)cc1NC(C)=O + [H]; 325
C-S: [CH3] + CC(=O)Nc1cc(Cc2ccccc2)oc1[S]; 222

## CSc1oc(N)cc1C1CC1

C-H: CSc1oc(N)[c]c1C1CC1 + [H]; 503
C-C: CSc1[c]cc(N)o1 + [CH]1CC1; 499
C-N: CSc1o[c]cc1C1CC1 + [NH2]; 464
C-H: CSc1oc(N)cc1C1[CH]C1 + [H]; 455
C-H: CSc1oc(N)cc1[C]1CC1 + [H]; 405
C-H: [CH2]Sc1oc(N)cc1C1CC1 + [H]; 399
C-S: C[S] + Nc1cc(C2CC2)[c]o1; 399
N-H: CSc1oc([NH])cc1C1CC1 + [H]; 323
C-S: [CH3] + Nc1cc(C2CC2)c([S])o1; 216

## Cc1cc(-c2ccccc2)oc1C1CC1

C-C: Cc1c[c]oc1C1CC1 + [c]1ccccc1; 532
C-C: Cc1[c]oc(-c2ccccc2)c1 + [CH]1CC1; 507
C-H: Cc1[c]c(-c2ccccc2)oc1C1CC1 + [H]; 498
C-H: Cc1cc(-c2cc[c]cc2)oc1C1CC1 + [H]; 473
C-H: Cc1cc(-c2[c]cccc2)oc1C1CC1 + [H]; 471
C-H: Cc1cc(-c2c[c]ccc2)oc1C1CC1 + [H]; 471
C-C: [CH3] + [c]1cc(-c2ccccc2)oc1C1CC1; 459
C-H: Cc1cc(-c2ccccc2)oc1C1[CH]C1 + [H]; 458
C-H: Cc1cc(-c2ccccc2)oc1[C]1CC1 + [H]; 388
C-H: [CH2]c1cc(-c2ccccc2)oc1C1CC1 + [H]; 376

## Cc1cc(C#N)c(C#N)o1

C-C: Cc1c[c]c(C#N)o1 + [C]#N; 577
C-C: Cc1cc(C#N)[c]o1 + [C]#N; 573
C-H: Cc1[c]c(C#N)c(C#N)o1 + [H]; 511
C-C: [CH3] + N#Cc1c[c]oc1C#N; 486
C-H: [CH2]c1cc(C#N)c(C#N)o1 + [H]; 369

## Cc1cc(C(=O)O)c(Cl)o1

C-H: Cc1[c]c(C(=O)O)c(Cl)o1 + [H]; 507
C-C: [CH3] + O=C(O)c1c[c]oc1Cl; 480
C-C: Cc1c[c]c(Cl)o1 + O=[C]O; 477
O-H: Cc1cc(C([O])=O)c(Cl)o1 + [H]; 459
C-O: Cc1cc([C]=O)c(Cl)o1 + [OH]; 454
C-Cl: Cc1cc(C(=O)O)[c]o1 + [Cl]; 421
C-H: [CH2]c1cc(C(=O)O)c(Cl)o1 + [H]; 367

## Cc1cc(C(F)(F)F)c(C)o1

C-H: Cc1[c]c(C(F)(F)F)c(C)o1 + [H]; 507
C-F: Cc1cc([C](F)F)c(C)o1 + [F]; 505
C-C: Cc1[c]cc(C)o1 + F[C](F)F; 492
C-C: Cc1cc(C(F)(F)F)[c]o1 + [CH3]; 478
C-C: [CH3] + Cc1o[c]cc1C(F)(F)F; 477
C-H: [CH2]c1cc(C(F)(F)F)c(C)o1 + [H]; 365
C-H: [CH2]c1oc(C)cc1C(F)(F)F + [H]; 363